# Deprotonation enthalpies of NNc1cnsn1, calculated (isolated molecules, 298.15 K, ±1.8 kJ/mol)

ion formed,atom,deprotonation enthalpy (kJ/mol)
[NH-]Nc1cnsn1,N,1561